Geometry (calculated, isolated molecules, Å, at the energy minimum)

14
C6H6FN
C -0.51 -0.54 -0.21
C 0.26 0.64 0.11
H -0.17 1.60 -0.14
H 1.88 -0.43 0.93
F -1.76 -2.80 -0.74
C 2.28 1.67 1.02
H -0.07 -1.51 0.03
C -2.39 -1.61 -1.08
H -3.34 -1.58 -0.56
H -2.56 -1.63 -2.16
C 1.47 0.55 0.69
C 2.98 2.62 1.31
H 3.59 3.45 1.56
N -1.65 -0.43 -0.77
SMILES: C#C/C=C/C=N/CF